Calculated electron affinities of radicals (isolated molecules, 298.15 K, ±0.6 kcal/mol):

| radical | anion | electron affinity (kcal/mol) |
| --- | --- | --- |
| C#Cc1cc2ccc(C[NH])cc2o1 | C#Cc1cc2ccc(C[NH-])cc2o1 | 27.4 |
| [C]#Cc1cc2ccc(CN)cc2o1 | [C-]#Cc1cc2ccc(CN)cc2o1 | 76.9 |